**Conformers of C(=N\[C@H]1CCS[C@H]2CCCC[C@H]2CC1)/c1nnn[nH]1, computed (isolated molecules, atoms numbered as in the SMILES, hydrogens last, from a machine-learned potential, ±0.4 kJ/mol)**

| conformer | shape | energy above the lowest (kJ/mol) |
| --- | --- | --- |
| 1 | C1-N2-C3-C4 116°; N2-C1-C15-N16 -180°; S6 on C7 axial; C13 on C12 equatorial | 0.00 |
| 2 | C1-N2-C3-C4 115°; N2-C1-C15-N16 -180° | 13.95 |
| 3 | C1-N2-C3-C4 113°; N2-C1-C15-N16 -180° | 14.33 |
| 4 | C1-N2-C3-C4 -69°; N2-C1-C15-N16 179°; S6 on C7 axial; C13 on C12 equatorial | 14.72 |